Calculated proton affinities of C#CCC(C=C)S(C)=O (isolated molecules, 298.15 K, ±0.02 eV)

{"ion_formed": "C#CCC(C=C)S(C)=[OH+]", "atom": "O", "proton_affinity_ev": 9.408}